# Computed conformers (gas phase, atoms numbered as in the SMILES, hydrogens last, from a machine-learned potential, ±0.4 kJ/mol)

## NC[C@]1([C@H](N)Nc2nnco2)[C@@H](Cl)N[C@H]2C[C@@H](NN)CC[C@@H]21

| conformer | shape | ΔE (kJ/mol) |
| --- | --- | --- |
| 1 | H23-N1-C2-C3 -60°; N1-C2-C3-C4 77°; C2-C3-C4-N5 -72°; C3-C4-N5-H28 -73°; C3-C4-N6-C7 -164°; N14 on C15 equatorial; N18 on C17 equatorial; C3 on C22 equatorial; hydrogen bond N1-H···N5 2.23 Å | 0.00 |
| 2 | H23-N1-C2-C3 -77°; N1-C2-C3-C4 67°; C2-C3-C4-N5 56°; C3-C4-N5-H28 169°; C3-C4-N6-C7 -162°; N14 on C15 equatorial; N18 on C17 equatorial; C3 on C22 equatorial | 3.86 |
| 3 | H23-N1-C2-C3 -162°; N1-C2-C3-C4 -46°; C2-C3-C4-N5 -45°; C3-C4-N5-H28 171°; C3-C4-N6-C7 -168°; N14 on C15 equatorial; N18 on C17 equatorial; C3 on C22 equatorial | 7.86 |
| 4 | H23-N1-C2-C3 -61°; N1-C2-C3-C4 -179°; C2-C3-C4-N5 -75°; C3-C4-N5-H28 163°; C3-C4-N6-C7 -163°; N14 on C15 equatorial; N18 on C17 equatorial; C3 on C22 equatorial | 8.38 |
| 5 | H23-N1-C2-C3 -61°; N1-C2-C3-C4 77°; C2-C3-C4-N5 -74°; C3-C4-N5-H28 171°; C3-C4-N6-C7 -160°; N14 on C15 equatorial; N18 on C17 equatorial; C3 on C22 equatorial; hydrogen bond N1-H···N5 2.27 Å | 10.18 |

## NC[C@]1(/C=N\O)C[C@H](NN)C[C@H](Oc2n[nH]c3cccnc23)C1

| conformer | shape | ΔE (kJ/mol) |
| --- | --- | --- |
| 1 | H24-N1-C2-C3 63°; N1-C2-C3-C4 -51°; C2-C3-C4-N5 -60°; C4-N5-O6-H29 -179°; C7-C8-N9-N10 71°; C2 on C3 equatorial; C4 on C3 axial; N9 on C8 equatorial; O13 on C12 equatorial | 0.00 |
| 2 | H24-N1-C2-C3 -63°; N1-C2-C3-C4 50°; C2-C3-C4-N5 58°; C4-N5-O6-H29 179°; C7-C8-N9-N10 176°; C2 on C3 equatorial; C4 on C3 axial; N9 on C8 equatorial; O13 on C12 equatorial | 3.03 |
| 3 | H24-N1-C2-C3 160°; N1-C2-C3-C4 -59°; C2-C3-C4-N5 -69°; C4-N5-O6-H29 179°; C7-C8-N9-N10 -58°; C2 on C3 equatorial; C4 on C3 axial; N9 on C8 equatorial; O13 on C12 equatorial | 5.37 |
| 4 | H24-N1-C2-C3 -59°; N1-C2-C3-C4 178°; C2-C3-C4-N5 70°; C4-N5-O6-H29 180°; C7-C8-N9-N10 175°; C2 on C3 equatorial; C4 on C3 axial; N9 on C8 equatorial; O13 on C12 equatorial | 5.90 |
| 5 | H24-N1-C2-C3 82°; N1-C2-C3-C4 -53°; C2-C3-C4-N5 -60°; C4-N5-O6-H29 -179°; C7-C8-N9-N10 50°; C2 on C3 axial; C4 on C3 equatorial; N9 on C8 axial; O13 on C12 axial | 8.83 |